## Computed reaction thermochemistry (gas phase, 298.15 K, from a machine-learned potential, ±0.7 kcal/mol)

reaction: heat of reaction (kcal/mol)
- C=CCC1OCOO1 + Br → BrCCCC1OCOO1: -17.2
- C=CCC1OCOO1 + Cl → CC(Cl)CC1OCOO1: -18.0
- C=CCC1OCOO1 + BrBr → BrCC(Br)CC1OCOO1: -29.0
- C=CCC1OCOO1 + ClCl → C=CCC1(Cl)OCOO1 + Cl: -32.6
- CC(=O)Nc1ccc2cccnc2c1 + O[N+](=O)[O-] → CC(=O)Nc1cc2ncccc2cc1[N+](=O)[O-] + O: -28.3
- CC(=O)Nc1ccc2cccnc2c1 + C → CC + O=CNc1ccc2cccnc2c1: 8.7
- CC(=O)Nc1ccc2cccnc2c1 + ClCl → CC(=O)Nc1ccc2cccnc2c1Cl + Cl: -28.8
- CC(=O)Nc1ccc2cccnc2c1 + O → CC(=O)O + Nc1ccc2cccnc2c1: 0.9
- CSC(O)C(=O)OCC=O + O → CSC(O)C(=O)O + O=CCO: 1.6
- CSC(O)C(=O)OCC=O + CN → CN=CCOC(=O)C(O)SC + O: -5.1
- CSC(O)C(=O)OCC=O + ClCl → O=CCOC(=O)C(O)SCCl + Cl: -25.7
- CSC(O)C(=O)OCC=O + NO → CSC(O)C(=O)OCC=NO + O: -12.4
- CN(C)c1cccc(CCS(C)(=O)=O)c1 + ClCl → CN(C)c1cccc(CCS(=O)(=O)CCl)c1 + Cl: -21.4
- CN(C)c1cccc(CCS(C)(=O)=O)c1 + C → CCS(C)(=O)=O + Cc1cccc(N(C)C)c1: 4.8
- CN(C)c1cccc(CCS(C)(=O)=O)c1 + ClCl → CN(C)c1cc(CCS(C)(=O)=O)ccc1Cl + Cl: -26.4
- CN(C)c1cccc(CCS(C)(=O)=O)c1 + O[N+](=O)[O-] → CN(C)c1cc(CCS(C)(=O)=O)cc([N+](=O)[O-])c1 + O: -31.3
- CS(=O)(=O)c1ccc(C2CC2)cc1 + ClCl → CS(=O)(=O)c1ccc(C2CC2)cc1Cl + Cl: -25.9
- CS(=O)(=O)c1ccc(C2CC2)cc1 + O[N+](=O)[O-] → CS(=O)(=O)c1ccc(C2CC2)cc1[N+](=O)[O-] + O: -23.2
- CS(=O)(=O)c1ccc(C2CC2)cc1 + ClCl → CS(=O)(=O)c1ccc(C2CC2Cl)cc1 + Cl: -26.6
- CS(=O)(=O)c1ccc(C2CC2)cc1 + ClCl → O=S(=O)(CCl)c1ccc(C2CC2)cc1 + Cl: -23.3
- C[Si](C)(C)N1CC1c1ccc(N)cc1 + ClCl → C[Si](C)(C)N1CC1c1ccc(N)c(Cl)c1 + Cl: -30.8
- C[Si](C)(C)N1CC1c1ccc(N)cc1 + O[N+](=O)[O-] → C[Si](C)(C)N1CC1c1ccc(N)c([N+](=O)[O-])c1 + O: -33.1
- C[Si](C)(C)N1CC1c1ccc(N)cc1 + ClCl → C[Si](C)(C)N1CC1c1ccc(N)cc1Cl + Cl: -29.9
- C[Si](C)(C)N1CC1c1ccc(N)cc1 + ClCl → C[Si](C)(CCl)N1CC1c1ccc(N)cc1 + Cl: -25.3
- CSc1cc(Br)cc(C2CC2)c1 + ClCl → CSc1cc(Br)c(Cl)c(C2CC2)c1 + Cl: -26.4
- CSc1cc(Br)cc(C2CC2)c1 + [H][H] → CCCc1cc(Br)cc(SC)c1: -35.7
- CSc1cc(Br)cc(C2CC2)c1 + [H][H] → CSc1cc(Br)cc(C(C)C)c1: -36.6
- CSc1cc(Br)cc(C2CC2)c1 + ClCl → CSc1cc(Br)cc(C2(Cl)CC2)c1 + Cl: -27.6
- OB(O)N1CCCCC1 + ClCl → OB(O)N1CCCC(Cl)C1 + Cl: -31.7
- OB(O)N1CCCCC1 + ClCl → OB(O)N1CCC(Cl)CC1 + Cl: -32.8
- C[Si](C)(C)C(O)CC(F)F → C[Si](C)(C)C=CC(F)F + O: 8.1
- C[Si](C)(C)C(O)CC(F)F + ClCl → C[Si](C)(C)C(O)(Cl)CC(F)F + Cl: -35.6
- C[Si](C)(C)C(O)CC(F)F + C → CCC(O)[Si](C)(C)C + FCF: 10.0
- C[Si](C)(C)C(O)CC(F)F + C → CC(F)F + CC(O)[Si](C)(C)C: 2.5
- C=CCCc1cccc(OC(C)=O)c1 + ClCl → C=CC(Cl)Cc1cccc(OC(C)=O)c1 + Cl: -30.8
- C=CCCc1cccc(OC(C)=O)c1 + Br → CC(=O)Oc1cccc(CCCCBr)c1: -17.9
- C=CCCc1cccc(OC(C)=O)c1 + O[N+](=O)[O-] → C=CCCc1cc(OC(C)=O)ccc1[N+](=O)[O-] + O: -27.6
- C=CCCc1cccc(OC(C)=O)c1 + Br → CC(=O)Oc1cccc(CCC(C)Br)c1: -21.5
- O=C(O)CC(O)C=CO + Br → O=C(O)CC(O)CC(O)Br: -14.4
- O=C(O)CC(O)C=CO + C=CC=C → O=C(O)CC(O)C1CC=CCC1O: -36.6
- O=C(O)CC(O)C=CO → O=C(O)CC(=O)C=CO + [H][H]: 9.8
- O=C(O)CC(O)C=CO + BrBr → O=C(O)CC(O)C(Br)C(O)Br: -25.7
- CC(C)(C)CN(C=O)CCCl + ClCl → CC(C)(C)CN(C=O)CC(Cl)Cl + Cl: -27.4
- CC(C)(C)CN(C=O)CCCl + O → CC(C)(C)CN(C=O)CCO + Cl: 5.3
- CC(C)(C)CN(C=O)CCCl → C=CN(C=O)CC(C)(C)C + Cl: 11.5
- CC(C)(C)CN(C=O)CCCl + OO → CC(C)(C)CN(CCCl)C(=O)O + O: -81.6